## Electron affinities of radicals, computed (isolated molecules, 298.15 K, from a machine-learned potential, ±2 kJ/mol)

radical: anion | electron affinity (kJ/mol)
N#C[CH]N(C(=O)O)C1CCC1: N#C[CH-]N(C(=O)O)C1CCC1 | 173.5
N#C[CH]N(C(=O)O)c1ccc(Cl)cc1: N#C[CH-]N(C(=O)O)c1ccc(Cl)cc1 | 205.4
Cc1ccc([N]C(=O)O)cc1: Cc1ccc([N-]C(=O)O)cc1 | 273.3
Cc1ccc(NC([O])=O)cc1: Cc1ccc(NC(=O)[O-])cc1 | 360.7
N#CCN(C([O])=O)C1CCC1: N#CCN(C(=O)[O-])C1CCC1 | 374.4
N#CCN(C([O])=O)c1ccc(Cl)cc1: N#CCN(C(=O)[O-])c1ccc(Cl)cc1 | 419.3